# Calculated conformers (isolated molecules, atoms numbered as in the SMILES, hydrogens last, ±0.1 kcal/mol)

## C[Si](C)(C)[C@@H]1CC[C@H](/C=N/O)C[C@H]2[C@@H]1CC[C@@H]2S(=O)(=O)CNO

conformer,shape,relative energy (kcal/mol)
1,C1-Si2-C5-C6 45°; C7-C8-C9-N10 -123°; C9-N10-O11-H40 178°; C16-C17-S18-O19 176°; C17-S18-C21-N22 67°; hydrogen bond O23-H···O19 2.16 Å,0.00
2,C1-Si2-C5-C6 171°; C7-C8-C9-N10 114°; C9-N10-O11-H40 180°; C16-C17-S18-O19 -18°; C17-S18-C21-N22 -78°,0.67
3,C1-Si2-C5-C6 168°; C7-C8-C9-N10 117°; C9-N10-O11-H40 180°; C16-C17-S18-O19 59°; C17-S18-C21-N22 164°; hydrogen bond O23-H···O20 1.97 Å,1.12
4,C1-Si2-C5-C6 -73°; C7-C8-C9-N10 -127°; C9-N10-O11-H40 180°; C16-C17-S18-O19 -71°; C17-S18-C21-N22 168°; hydrogen bond O23-H···O19 1.99 Å,1.14

## C[Si](C)(C)[C@@H]1CC[C@@H](CCO)C[C@H](CC(=O)c2ccccc2)C1

conformer,shape,relative energy (kcal/mol)
1,C1-Si2-C5-C6 -65°; C7-C8-C9-C10 -168°; C8-C9-C10-O11 173°; C9-C10-O11-H43 176°; C12-C13-C14-C15 63°,0.00
2,C1-Si2-C5-C6 178°; C7-C8-C9-C10 -57°; C8-C9-C10-O11 -174°; C9-C10-O11-H43 -177°; C12-C13-C14-C15 173°,1.09
3,C1-Si2-C5-C6 67°; C7-C8-C9-C10 -162°; C8-C9-C10-O11 -176°; C9-C10-O11-H43 -178°; C12-C13-C14-C15 -174°,1.14
4,C1-Si2-C5-C6 68°; C7-C8-C9-C10 -67°; C8-C9-C10-O11 -177°; C9-C10-O11-H43 57°; C12-C13-C14-C15 64°,1.18
5,C1-Si2-C5-C6 -54°; C7-C8-C9-C10 -76°; C8-C9-C10-O11 -175°; C9-C10-O11-H43 -59°; C12-C13-C14-C15 61°,1.60

## C[Si](C)(C)[C@@H]1CC[C@H](CN)[C@H](C(F)(F)F)C1

conformer,shape,relative energy (kcal/mol)
1,C1-Si2-C5-C6 -56°; C7-C8-C9-N10 57°; C8-C9-N10-H34 -177°; C8-C11-C12-F13 163°; Si2 on C5 equatorial; C9 on C8 axial; C12 on C11 equatorial,0.00
2,C1-Si2-C5-C6 -177°; C7-C8-C9-N10 149°; C8-C9-N10-H34 65°; C8-C11-C12-F13 -73°; Si2 on C5 equatorial; C9 on C8 axial; C12 on C11 equatorial,1.11
3,C1-Si2-C5-C6 64°; C7-C8-C9-N10 -67°; C8-C9-N10-H34 -83°; C8-C11-C12-F13 48°; Si2 on C5 equatorial; C9 on C8 axial; C12 on C11 equatorial,1.48
4,C1-Si2-C5-C6 178°; C7-C8-C9-N10 -65°; C8-C9-N10-H34 -160°; C8-C11-C12-F13 165°; Si2 on C5 equatorial; C9 on C8 axial; C12 on C11 equatorial,2.28
5,C1-Si2-C5-C6 -178°; C7-C8-C9-N10 149°; C8-C9-N10-H34 -69°; C8-C11-C12-F13 -74°; Si2 on C5 equatorial; C9 on C8 axial; C12 on C11 equatorial,2.52

## C[Si](C)(C)[C@@H]1CC[C@@H](CN)[C@@H]2SCN[C@H]21

conformer,shape,relative energy (kcal/mol)
1,C1-Si2-C5-C6 -159°; C7-C8-C9-N10 67°; C8-C9-N10-H33 -164°; Si2 on C5 equatorial; C9 on C8 equatorial; S12 on C11 equatorial; N14 on C15 equatorial,0.00
2,C1-Si2-C5-C6 78°; C7-C8-C9-N10 -65°; C8-C9-N10-H33 -71°; Si2 on C5 equatorial; C9 on C8 equatorial; S12 on C11 equatorial; N14 on C15 equatorial,0.32
3,C1-Si2-C5-C6 80°; C7-C8-C9-N10 67°; C8-C9-N10-H33 65°; Si2 on C5 equatorial; C9 on C8 equatorial; S12 on C11 equatorial; N14 on C15 equatorial,0.56
4,C1-Si2-C5-C6 79°; C7-C8-C9-N10 -175°; C8-C9-N10-H33 50°; Si2 on C5 equatorial; C9 on C8 equatorial; S12 on C11 equatorial; N14 on C15 equatorial,0.59
5,C1-Si2-C5-C6 79°; C7-C8-C9-N10 -154°; C8-C9-N10-H33 -56°; Si2 on C5 equatorial; C9 on C8 equatorial; S12 on C11 equatorial; N14 on C15 equatorial,1.43

## C[Si](C)(C)[C@@H]1CC[C@@H](CN)[C@H]2SCN[C@@H]21

conformer,shape,relative energy (kcal/mol)
1,C1-Si2-C5-C6 -46°; C7-C8-C9-N10 67°; C8-C9-N10-H33 -160°,0.00
2,C1-Si2-C5-C6 -164°; C7-C8-C9-N10 67°; C8-C9-N10-H33 -55°,1.50
3,C1-Si2-C5-C6 72°; C7-C8-C9-N10 -53°; C8-C9-N10-H33 177°,1.65
4,C1-Si2-C5-C6 70°; C7-C8-C9-N10 66°; C8-C9-N10-H33 84°,1.67
5,C1-Si2-C5-C6 -165°; C7-C8-C9-N10 -157°; C8-C9-N10-H33 54°,2.52

## C[Si](C)(C)[C@@H]1CC[C@H](CNc2ncccn2)Nc2nscc21

conformer,shape,relative energy (kcal/mol)
1,C1-Si2-C5-C6 -39°; C7-C8-C9-N10 -62°; C8-C9-N10-C11 -88°; C9-N10-C11-N12 -6°; hydrogen bond N17-H···N12 2.26 Å,0.00
2,C1-Si2-C5-C6 -156°; C7-C8-C9-N10 -176°; C8-C9-N10-C11 -82°; C9-N10-C11-N12 -170°,0.43
3,C1-Si2-C5-C6 -42°; C7-C8-C9-N10 -60°; C8-C9-N10-C11 99°; C9-N10-C11-N12 18°,0.64
4,C1-Si2-C5-C6 -155°; C7-C8-C9-N10 64°; C8-C9-N10-C11 79°; C9-N10-C11-N12 1°,1.43